**Computed geometry (isolated molecules, Å, at the energy minimum)**

12
C4H5Br2N
H 0.23 1.17 0.92
Br -1.04 1.74 -1.77
Br -0.21 -2.28 -0.71
H 1.37 1.67 -1.22
C -0.72 -1.13 1.78
C 0.61 0.90 -1.17
C -0.60 -0.71 0.39
N -0.80 -1.43 2.89
H 0.82 0.12 -1.90
H 1.44 -0.06 0.54
H -1.56 -0.35 0.03
C 0.47 0.36 0.23

Structure: N#C[C@H](Br)CCBr

54
C14H31FN4O2SSi
H 3.29 4.72 3.20
C -2.45 -1.88 -1.24
H 4.02 2.04 3.46
Si 2.80 2.47 1.33
N -2.28 -1.91 -2.68
H -5.29 -3.19 -3.56
H -0.63 -2.63 -0.86
C 3.41 2.79 -0.40
H 2.84 -0.14 -0.09
O 0.26 2.70 -0.45
H 4.05 1.97 -0.75
H -3.36 -3.11 0.28
H 4.96 3.07 2.37
H -0.28 1.20 1.91
C -4.33 -3.19 -3.04
N -1.12 -1.77 -0.66
C -1.14 -1.54 0.79
C 1.80 3.91 2.03
H 1.16 3.57 2.85
C 4.30 2.20 2.42
C -3.56 -1.93 -3.40
N 2.73 4.99 2.40
H -5.05 -4.17 -1.25
F 1.82 0.62 2.94
H -5.19 -2.42 -1.22
H 1.15 4.27 1.24
N 0.55 0.48 -1.47
H 4.87 1.33 2.09
C 0.13 -0.88 1.34
H 0.69 1.02 -2.31
H 4.01 3.70 -0.39
C -3.21 -3.13 -0.80
O -1.65 1.16 -0.40
H -4.17 -1.05 -3.15
S -0.24 1.37 -0.34
H -1.77 -1.07 -2.95
H 0.08 -1.01 2.42
C 0.32 0.65 1.18
H -3.35 -1.90 -4.46
C 1.81 0.83 1.52
H 2.59 2.93 -1.11
H 3.37 -0.64 1.51
H -3.76 -4.06 -3.37
H 2.21 5.81 2.69
H 1.36 -1.89 -0.15
C 2.50 -0.39 0.91
C 1.45 -1.51 0.86
H 1.72 -2.35 1.50
H 0.04 -0.40 -1.59
H -1.29 -2.48 1.34
H -3.01 -0.99 -0.91
H -1.99 -0.90 1.01
C -4.55 -3.25 -1.53
H -2.59 -4.00 -1.04

Structure: C[Si](C)(CN)[C@]1(F)CC[C@H](CN[C@@H]2CCCCN2)[C@@H]1S(N)(=O)=O

21
C8H12O
O 3.32 1.65 -2.37
H 2.12 3.08 -0.65
H -0.12 2.40 -1.63
H -0.04 -1.68 2.06
C 0.31 1.90 -0.76
C -1.12 -1.76 1.88
H 2.29 0.13 -1.55
C -1.50 -1.02 0.61
H -1.36 -2.82 1.80
C -0.79 -1.61 -0.60
H 0.29 -1.52 -0.48
H -1.04 -2.66 -0.71
H -2.58 -1.14 0.46
H -1.07 -1.09 -1.52
H 2.05 1.67 0.44
C 1.79 2.04 -0.56
C -0.47 1.18 0.01
C -1.24 0.46 0.78
H -1.64 -1.36 2.75
H -1.72 0.94 1.63
C 2.53 1.21 -1.57

Structure: CC(C)C=C=CCC=O

31
C12H16N2Si
H 0.89 4.45 -0.57
H -1.85 1.73 1.25
H 2.17 1.00 0.01
C -1.93 -3.00 -0.92
C 0.15 -4.21 -1.12
H 0.69 -5.15 -1.13
C 1.09 1.25 0.01
C 0.95 2.34 2.83
H -1.79 -0.87 -1.08
H -1.87 3.48 1.51
H 0.62 3.14 3.49
H 2.26 4.22 0.50
H -1.72 2.82 -0.13
C -1.43 2.68 0.91
H 1.89 -3.01 -1.44
C 0.13 -1.80 -1.29
N 0.30 0.57 -0.73
H 2.04 2.28 2.91
C 0.82 -3.01 -1.30
H 0.54 1.40 3.21
C -1.25 -1.81 -1.10
H 1.94 -0.65 -1.32
C 1.18 4.25 0.46
H 0.76 -0.22 -2.57
H 0.84 5.09 1.07
C -1.93 -5.45 -0.74
C 0.87 -0.51 -1.52
Si 0.42 2.66 1.07
H -3.00 -3.01 -0.76
C -1.23 -4.21 -0.93
N -2.50 -6.45 -0.59

Structure: C[Si](C)(C)/C=N/Cc1ccc(C#N)cc1

31
C12H16N2Si
H -1.47 3.86 -0.88
C 1.62 -3.81 -0.73
C 0.03 -2.07 -1.23
C 1.93 -5.20 -0.59
C 1.01 -1.10 -1.03
H 1.44 2.52 1.16
H -0.68 4.22 2.11
C 2.30 -1.50 -0.68
H 3.60 -3.15 -0.25
C 0.67 0.36 -1.23
N 2.18 -6.32 -0.47
C -1.18 3.27 2.31
C -1.94 2.90 -0.62
N 1.43 1.20 -0.32
Si -1.08 2.12 0.85
H 0.96 0.65 -2.24
H -2.99 3.09 -0.39
H -0.44 -4.17 -1.24
H 3.05 -0.74 -0.51
C 0.32 -3.42 -1.09
H -1.31 -0.00 2.10
H -0.69 2.83 3.19
H -2.21 3.48 2.58
C -1.86 0.48 1.29
H -1.90 -0.21 0.45
H -2.88 0.64 1.64
C 0.79 1.92 0.52
H -0.41 0.49 -1.15
C 2.60 -2.84 -0.53
H -1.91 2.27 -1.51
H -0.98 -1.77 -1.50

Structure: C[Si](C)(C)/C=N\Cc1ccc(C#N)cc1

26
C11H11NO2S
C -1.46 -0.76 -1.09
H 5.34 -2.22 0.66
O 0.55 -1.98 -1.64
H -3.04 3.58 1.67
C -2.77 1.45 1.71
H -1.96 -1.66 -0.73
C -1.90 1.71 -0.91
H 4.22 -2.86 -0.58
C 0.01 -0.95 -0.95
H 3.67 -2.67 1.11
H -2.26 3.81 -0.67
O 3.62 0.11 1.26
H -3.11 1.34 2.73
C 2.15 -1.03 -0.57
C -2.29 2.83 -0.20
H -2.40 -0.65 1.46
C 4.31 -2.28 0.33
H 0.88 0.55 0.40
S 3.80 -0.60 -0.03
C -1.93 0.44 -0.33
C -2.73 2.70 1.11
H -1.56 1.81 -1.94
C 0.98 -0.30 -0.25
N 1.93 -2.02 -1.39
H -1.70 -0.67 -2.15
C -2.37 0.32 0.99

Structure: C[S@](=O)c1cc(Cc2ccccc2)on1